Computed vibrations (gas phase, harmonic)

**C=C(/C=C\C1CCC1)C(=O)OC, C10H14O2**

Harmonic vibrations (cm^-1): 31, 39, 58, 116, 134, 153, 168, 173, 243, 306, 335, 363, 378, 490, 525, 535, 621, 666, 739, 781, 796, 806, 834, 873, 911, 939, 944, 956, 968, 993, 1000, 1033, 1042, 1108, 1152, 1180, 1186, 1204, 1225, 1235, 1256, 1264, 1270, 1281, 1288, 1339, 1351, 1436, 1465, 1482, 1482, 1491, 1496, 1509, 1516, 1661, 1685, 1776, 3053, 3056, 3066, 3069, 3070, 3110, 3118, 3132, 3135, 3148, 3165, 3178, 3186, 3264
Zero-point energy: 6.016 eV
Entropy at 298.15 K (vibrations below 60 cm^-1 counted as 60): 466.0 J/(mol K)
Rotational constants (GHz): 2.501, 0.381, 0.362

**C=C(/C=C/C1CCC1)C(C)C, C11H18**

Harmonic vibrations (cm^-1): 44, 63, 81, 101, 164, 179, 223, 253, 269, 288, 332, 356, 385, 398, 515, 550, 631, 658, 716, 761, 786, 806, 863, 909, 912, 928, 936, 938, 951, 977, 989, 994, 996, 1039, 1108, 1119, 1144, 1181, 1197, 1204, 1234, 1256, 1258, 1265, 1284, 1288, 1300, 1330, 1343, 1379, 1396, 1412, 1418, 1454, 1481, 1491, 1495, 1500, 1512, 1516, 1523, 1655, 1697, 3025, 3033, 3036, 3051, 3053, 3059, 3068, 3104, 3110, 3113, 3118, 3118, 3126, 3131, 3132, 3140, 3153, 3245
Zero-point energy: 7.144 eV
Entropy at 298.15 K (vibrations below 60 cm^-1 counted as 60): 455.9 J/(mol K)
Rotational constants (GHz): 2.415, 0.452, 0.424

**C=C(/C=C\C1CCC1)C(C)C, C11H18**

Harmonic vibrations (cm^-1): 26, 52, 56, 116, 146, 177, 229, 267, 281, 299, 336, 349, 387, 441, 497, 584, 625, 664, 728, 768, 784, 808, 834, 905, 917, 922, 932, 939, 957, 966, 977, 993, 999, 1042, 1106, 1118, 1140, 1154, 1181, 1204, 1234, 1247, 1256, 1264, 1269, 1281, 1288, 1334, 1342, 1384, 1403, 1417, 1444, 1462, 1481, 1490, 1495, 1500, 1510, 1516, 1521, 1676, 1687, 3005, 3030, 3035, 3052, 3055, 3068, 3078, 3104, 3109, 3112, 3115, 3118, 3119, 3119, 3132, 3140, 3153, 3241
Zero-point energy: 7.141 eV
Entropy at 298.15 K (vibrations below 60 cm^-1 counted as 60): 455.9 J/(mol K)
Rotational constants (GHz): 2.333, 0.510, 0.486

**C=C(/C=C/C1CCC1)C(F)(F)F, C9H11F3**

Harmonic vibrations (cm^-1): 40, 59, 74, 85, 156, 167, 252, 257, 287, 353, 375, 437, 495, 516, 593, 609, 664, 668, 738, 787, 787, 812, 862, 915, 939, 945, 952, 983, 994, 994, 1039, 1111, 1175, 1178, 1204, 1205, 1206, 1239, 1257, 1258, 1268, 1284, 1304, 1346, 1378, 1410, 1461, 1482, 1492, 1517, 1664, 1706, 3054, 3057, 3062, 3069, 3118, 3122, 3136, 3148, 3163, 3169, 3271
Zero-point energy: 4.981 eV
Entropy at 298.15 K (vibrations below 60 cm^-1 counted as 60): 450.8 J/(mol K)
Rotational constants (GHz): 2.075, 0.417, 0.392